# Computed geometry and vibrations (gas phase, Å, at the energy minimum)

## O=C(O)c1cccc(/C=C\Cc2ccccc2)c1, C16H14O2

32
O=C(O)c1cccc(/C=C\Cc2ccccc2)c1
C -0.05 -1.00 -3.07
C 1.16 0.57 -1.53
H -0.30 -0.16 0.60
O -0.47 -2.81 3.47
C -1.21 -1.54 -3.63
H -3.49 0.45 -2.11
H 0.99 -1.08 4.56
C -2.53 0.04 -2.38
C 1.68 0.80 3.77
C 0.28 0.11 1.47
H -1.13 -2.36 -4.33
H 2.22 1.08 4.66
C 1.01 2.25 0.36
C 1.67 1.66 2.67
H 2.20 2.60 2.72
H -3.35 -1.43 -3.72
H -1.53 -3.11 1.50
H 1.93 0.59 -2.31
H 1.01 3.30 0.63
C -2.45 -1.02 -3.28
H 1.51 -0.14 -0.78
C 0.29 -0.74 2.57
C -1.37 0.57 -1.82
C -0.12 0.05 -2.16
O -1.09 -2.26 1.40
C 1.00 -0.40 3.72
C 1.06 1.94 -0.94
C -0.44 -2.03 2.56
H 0.91 -1.41 -3.34
C 0.98 1.32 1.50
H 1.06 2.77 -1.64
H -1.43 1.39 -1.12

Frequencies (harmonic, cm-1): 17, 24, 38, 52, 91, 110, 161, 188, 200, 262, 277, 374, 396, 409, 412, 432, 462, 471, 502, 515, 594, 619, 627, 642, 661, 709, 710, 732, 746, 750, 787, 830, 841, 862, 909, 921, 948, 957, 964, 991, 999, 1006, 1007, 1016, 1018, 1050, 1058, 1098, 1102, 1122, 1172, 1184, 1192, 1201, 1211, 1216, 1240, 1280, 1296, 1323, 1342, 1348, 1368, 1392, 1442, 1464, 1486, 1490, 1523, 1532, 1631, 1632, 1651, 1653, 1694, 1797, 3034, 3073, 3143, 3164, 3168, 3176, 3177, 3187, 3195, 3199, 3207, 3215, 3217, 3778
Zero-point energy: 162.1 kcal/mol
Entropy at 298.15 K (vibrations below 60 cm^-1 counted as 60): 520.0 J/(mol K)
Rotational constants (GHz): 0.630, 0.282, 0.213

## O=C(O)c1cccc(/C=C/[SiH3])c1, C9H10O2Si

22
O=C(O)c1cccc(/C=C/[SiH3])c1
H 1.20 1.89 -0.99
H 1.23 -2.39 0.77
H -3.01 -1.98 1.20
C 2.02 1.21 -0.79
O -3.15 1.71 -0.19
H 2.58 -0.67 -0.05
H 4.67 0.63 -0.89
C -3.16 0.58 0.24
H 4.14 2.94 -0.48
C -0.89 -2.33 1.04
Si 3.75 1.73 -1.23
H -5.01 0.61 0.47
C 0.33 -1.79 0.66
H -0.94 -3.33 1.44
H 3.85 2.03 -2.67
C 1.75 0.02 -0.24
C 0.43 -0.50 0.15
O -4.30 -0.03 0.62
H -0.72 1.26 -0.37
C -2.05 -1.57 0.91
C -1.96 -0.28 0.40
C -0.74 0.25 0.02

Frequencies (harmonic, cm-1): 26, 53, 82, 87, 136, 160, 189, 248, 263, 372, 401, 421, 492, 501, 588, 603, 638, 648, 650, 700, 745, 764, 819, 828, 850, 931, 940, 948, 949, 955, 975, 1002, 1016, 1017, 1112, 1122, 1183, 1195, 1226, 1258, 1308, 1348, 1356, 1389, 1483, 1515, 1624, 1652, 1658, 1800, 2247, 2250, 2254, 3126, 3137, 3177, 3202, 3210, 3226, 3779
Zero-point energy: 102.7 kcal/mol
Entropy at 298.15 K (vibrations below 60 cm^-1 counted as 60): 459.7 J/(mol K)
Rotational constants (GHz): 1.561, 0.372, 0.301

## O=C(O)c1cccc(/C=C\[SiH3])c1, C9H10O2Si

22
O=C(O)c1cccc(/C=C\[SiH3])c1
H 1.21 -3.21 -2.89
H -0.25 -3.90 -0.53
H -0.81 4.32 -1.27
C -0.29 1.55 0.18
C -0.08 -2.83 -0.55
H 1.03 1.35 3.29
C 0.26 1.98 1.39
Si 0.53 -2.13 -2.17
H 1.47 -1.01 -1.94
C -0.71 2.51 -0.87
O -0.51 3.79 -0.52
C 0.61 1.03 2.35
C -0.46 0.19 -0.07
C 0.43 -0.32 2.09
H 0.39 3.03 1.58
C -0.09 -0.76 0.87
H 0.71 -1.05 2.84
H -0.49 -2.79 1.51
H -0.93 -0.10 -1.00
H -0.59 -1.64 -3.00
C -0.24 -2.20 0.63
O -1.19 2.20 -1.93

Frequencies (harmonic, cm-1): 38, 55, 73, 136, 157, 174, 209, 257, 342, 382, 430, 440, 481, 507, 588, 605, 636, 651, 666, 705, 724, 749, 773, 800, 836, 923, 944, 947, 956, 960, 974, 1003, 1012, 1017, 1113, 1120, 1168, 1187, 1210, 1251, 1311, 1346, 1385, 1405, 1478, 1514, 1620, 1647, 1656, 1799, 2247, 2252, 2262, 3120, 3141, 3178, 3197, 3201, 3226, 3780
Zero-point energy: 102.9 kcal/mol
Entropy at 298.15 K (vibrations below 60 cm^-1 counted as 60): 450.2 J/(mol K)
Rotational constants (GHz): 1.151, 0.575, 0.404

## O=C(O)c1cccc(/C=C/c2ccco2)c1, C13H10O3

26
O=C(O)c1cccc(/C=C/c2ccco2)c1
H -2.56 -0.44 3.64
C 3.05 3.20 -2.70
C 2.63 3.85 -1.59
C 0.93 0.82 -0.90
H -0.28 -1.64 -0.58
O -2.51 -4.45 1.03
C -1.70 -3.61 0.34
C -1.57 -2.28 0.97
O -1.16 -3.95 -0.69
H -1.13 1.22 2.51
O 1.83 3.06 -0.84
H 0.90 -0.10 -1.46
C 1.73 1.86 -1.48
H 0.30 1.90 0.78
C 2.47 1.90 -2.63
H -2.85 -2.70 2.65
H 2.57 1.09 -3.34
H -2.51 -5.28 0.53
C -2.22 -1.97 2.17
H 3.69 3.59 -3.47
C 0.24 0.96 0.25
C -0.77 -1.34 0.34
C -0.59 -0.07 0.88
C -2.06 -0.70 2.71
H 2.81 4.84 -1.21
C -1.25 0.24 2.08

Frequencies (harmonic, cm-1): 19, 44, 60, 69, 115, 141, 158, 229, 254, 320, 328, 377, 422, 461, 517, 523, 594, 604, 610, 640, 674, 701, 738, 748, 765, 794, 810, 826, 867, 880, 899, 934, 940, 946, 950, 986, 1002, 1016, 1032, 1105, 1112, 1122, 1184, 1188, 1196, 1227, 1240, 1292, 1305, 1325, 1345, 1349, 1389, 1428, 1482, 1511, 1535, 1604, 1631, 1654, 1693, 1798, 3167, 3178, 3184, 3200, 3208, 3226, 3258, 3269, 3292, 3780
Zero-point energy: 125.0 kcal/mol
Entropy at 298.15 K (vibrations below 60 cm^-1 counted as 60): 489.2 J/(mol K)
Rotational constants (GHz): 1.331, 0.211, 0.182

## O=C(O)c1cccc(/C=C\c2ccco2)c1, C13H10O3

26
O=C(O)c1cccc(/C=C\c2ccco2)c1
C -1.18 1.07 2.08
C 0.85 -3.06 -1.36
O 2.51 -2.70 0.08
C -0.06 0.77 1.32
C -1.16 2.18 -2.02
C 0.47 -1.98 -0.50
C 1.51 -1.79 0.36
H -3.12 2.54 -0.29
H 2.65 -1.27 2.07
H 2.77 -4.20 -1.30
H -1.20 0.80 3.13
C -1.14 1.78 -0.59
C 1.11 0.12 1.95
H -0.14 2.16 -3.58
C -2.27 2.05 0.17
C -0.04 1.14 -0.03
H 0.27 -3.49 -2.17
H 0.83 0.94 -0.63
H -0.45 -1.43 -0.52
O -2.07 2.75 -2.56
H -3.16 1.91 2.12
C -2.29 1.70 1.52
O -0.02 1.85 -2.67
C 1.79 -0.95 1.50
C 2.08 -3.45 -0.96
H 1.44 0.56 2.88

Frequencies (harmonic, cm-1): 17, 32, 50, 64, 123, 166, 186, 206, 254, 298, 380, 424, 447, 481, 516, 539, 595, 606, 620, 644, 668, 706, 720, 748, 757, 764, 807, 830, 840, 887, 900, 918, 946, 956, 971, 984, 1007, 1017, 1039, 1097, 1115, 1118, 1168, 1179, 1186, 1214, 1225, 1252, 1283, 1315, 1343, 1391, 1408, 1453, 1464, 1520, 1529, 1614, 1631, 1651, 1684, 1798, 3157, 3179, 3181, 3200, 3214, 3216, 3261, 3275, 3292, 3779
Zero-point energy: 125.1 kcal/mol
Entropy at 298.15 K (vibrations below 60 cm^-1 counted as 60): 484.0 J/(mol K)
Rotational constants (GHz): 0.826, 0.348, 0.273

## O=C/C=C/c1cccc(B(O)O)c1, C9H9BO3

22
O=C/C=C/c1cccc(B(O)O)c1
H 0.52 -3.38 -3.09
O 0.01 5.52 0.17
H -0.53 -1.10 3.09
C 0.06 2.00 -0.32
O 0.13 -4.25 -0.92
C 0.10 -0.43 -0.65
H -0.27 -2.98 1.54
C -0.04 0.65 0.22
O 0.43 -2.60 -2.54
C -0.20 -1.98 1.15
B 0.20 -2.93 -1.24
C 0.03 -1.76 -0.21
C -0.03 3.16 0.36
H -0.04 -4.42 0.01
C -0.35 -0.91 2.04
H 0.22 2.06 -1.39
H 0.25 4.34 -1.44
H 0.28 -0.24 -1.70
C 0.08 4.43 -0.35
H -0.19 3.21 1.43
C -0.27 0.39 1.58
H -0.39 1.21 2.27

Frequencies (harmonic, cm-1): 22, 38, 80, 112, 135, 162, 166, 279, 308, 322, 352, 412, 449, 490, 506, 532, 588, 590, 628, 680, 709, 728, 803, 852, 904, 929, 946, 996, 998, 1001, 1016, 1023, 1030, 1108, 1142, 1150, 1200, 1226, 1272, 1309, 1336, 1355, 1386, 1408, 1425, 1459, 1530, 1631, 1645, 1679, 1744, 2923, 3136, 3154, 3180, 3187, 3194, 3206, 3861, 3898
Zero-point energy: 105.1 kcal/mol
Entropy at 298.15 K (vibrations below 60 cm^-1 counted as 60): 461.1 J/(mol K)
Rotational constants (GHz): 1.973, 0.319, 0.274